# Conformers (calculated, gas phase, atoms numbered as in the SMILES, hydrogens last, from a machine-learned potential, ±0.004 eV)

## CC(C)(C)/C=C/C=C/C=C\c1ccc(C#N)cc1

conformer: shape, ΔE (eV)
1: C1-C2-C5-C6 122°; C5-C6-C7-C8 -180°; C7-C8-C9-C10 177°; C9-C10-C11-C12 143°, 0.000
2: C1-C2-C5-C6 -3°; C5-C6-C7-C8 179°; C7-C8-C9-C10 -177°; C9-C10-C11-C12 -142°, 0.001
3: C1-C2-C5-C6 1°; C5-C6-C7-C8 30°; C7-C8-C9-C10 177°; C9-C10-C11-C12 142°, 0.133
4: C1-C2-C5-C6 -120°; C5-C6-C7-C8 178°; C7-C8-C9-C10 37°; C9-C10-C11-C12 -141°, 0.161

## CC(C)(C)/C=C/C=C\C=C/c1ccc(C#N)cc1

1: C1-C2-C5-C6 2°; C5-C6-C7-C8 -178°; C7-C8-C9-C10 -175°; C9-C10-C11-C12 -143°, 0.000
2: C1-C2-C5-C6 -2°; C5-C6-C7-C8 169°; C7-C8-C9-C10 -47°; C9-C10-C11-C12 -27°, 0.040
3: C1-C2-C5-C6 121°; C5-C6-C7-C8 -38°; C7-C8-C9-C10 167°; C9-C10-C11-C12 -33°, 0.102

## CC(C)(C)/C=C/C=C/C=C/c1ccc(F)cc1

1: C1-C2-C5-C6 -121°; C5-C6-C7-C8 180°; C7-C8-C9-C10 180°; C9-C10-C11-C12 -6°, 0.000
2: C1-C2-C5-C6 121°; C5-C6-C7-C8 -31°; C7-C8-C9-C10 178°; C9-C10-C11-C12 167°, 0.140
3: C1-C2-C5-C6 0°; C5-C6-C7-C8 180°; C7-C8-C9-C10 -27°; C9-C10-C11-C12 -11°, 0.143
4: C1-C2-C5-C6 1°; C5-C6-C7-C8 -32°; C7-C8-C9-C10 -31°; C9-C10-C11-C12 162°, 0.275

## CC(C)(C)/C=C/C=C/C=C\c1ccc(F)cc1

1: C1-C2-C5-C6 -120°; C5-C6-C7-C8 -179°; C7-C8-C9-C10 -174°; C9-C10-C11-C12 40°, 0.000
2: C1-C2-C5-C6 2°; C5-C6-C7-C8 -179°; C7-C8-C9-C10 176°; C9-C10-C11-C12 141°, 0.000
3: C1-C2-C5-C6 119°; C5-C6-C7-C8 180°; C7-C8-C9-C10 -177°; C9-C10-C11-C12 -144°, 0.001
4: C1-C2-C5-C6 1°; C5-C6-C7-C8 30°; C7-C8-C9-C10 176°; C9-C10-C11-C12 -41°, 0.133

## CC(C)(C)/C=C/C=C\C=C\c1ccc(F)cc1

1: C1-C2-C5-C6 0°; C5-C6-C7-C8 -179°; C7-C8-C9-C10 180°; C9-C10-C11-C12 -4°, 0.000
2: C1-C2-C5-C6 1°; C5-C6-C7-C8 -180°; C7-C8-C9-C10 -180°; C9-C10-C11-C12 -10°, 0.002
3: C1-C2-C5-C6 122°; C5-C6-C7-C8 -43°; C7-C8-C9-C10 174°; C9-C10-C11-C12 3°, 0.119
4: C1-C2-C5-C6 -124°; C5-C6-C7-C8 172°; C7-C8-C9-C10 -38°; C9-C10-C11-C12 171°, 0.144

## CC(C)(C)/C=C/C=C/C=C\c1ccc(N)cc1

1: C1-C2-C5-C6 -121°; C5-C6-C7-C8 179°; C7-C8-C9-C10 174°; C9-C10-C11-C12 144°; C13-C14-N15-H35 27°, 0.000
2: C1-C2-C5-C6 -1°; C5-C6-C7-C8 180°; C7-C8-C9-C10 -176°; C9-C10-C11-C12 -145°; C13-C14-N15-H35 -157°, 0.000
3: C1-C2-C5-C6 -122°; C5-C6-C7-C8 180°; C7-C8-C9-C10 -176°; C9-C10-C11-C12 -145°; C13-C14-N15-H35 27°, 0.001
4: C1-C2-C5-C6 121°; C5-C6-C7-C8 -179°; C7-C8-C9-C10 -174°; C9-C10-C11-C12 -145°; C13-C14-N15-H35 157°, 0.001
5: C1-C2-C5-C6 123°; C5-C6-C7-C8 -29°; C7-C8-C9-C10 175°; C9-C10-C11-C12 143°; C13-C14-N15-H35 -157°, 0.133